Electron affinities of radicals, computed (isolated molecules, 298.15 K, from a machine-learned potential, ±0.03 eV):

radical                         anion                            electron affinity (eV)
[CH2]C(=O)NCNS(=O)(=O)COC(C)=O  [CH2-]C(=O)NCNS(=O)(=O)COC(C)=O  2.480
CC(=O)[N]CNS(=O)(=O)COC(C)=O    CC(=O)[N-]CNS(=O)(=O)COC(C)=O    3.742
CC(=O)NC[N]S(=O)(=O)COC(C)=O    CC(=O)NC[N-]S(=O)(=O)COC(C)=O    3.750
CC(=O)NCNS(=O)(=O)[CH]OC(C)=O   CC(=O)NCNS(=O)(=O)[CH-]OC(C)=O   2.384
[CH2]C(=O)OCS(=O)(=O)NCNC(C)=O  [CH2-]C(=O)OCS(=O)(=O)NCNC(C)=O  2.927